# Computed conformers (isolated molecules, atoms numbered as in the SMILES, hydrogens last, ±0.004 eV)

## CCNC(=S)NC1CC1

conformer: shape | energy above the lowest (eV)
- 1: C1-C2-N3-C4 83°; C2-N3-C4-S5 7°; N3-C4-N6-C7 -13°; C4-N6-C7-C8 81° | 0.000
- 2: C1-C2-N3-C4 85°; C2-N3-C4-S5 1°; N3-C4-N6-C7 13°; C4-N6-C7-C8 -149° | 0.008
- 3: C1-C2-N3-C4 81°; C2-N3-C4-S5 6°; N3-C4-N6-C7 -173°; C4-N6-C7-C8 -156° | 0.125
- 4: C1-C2-N3-C4 174°; C2-N3-C4-S5 -173°; N3-C4-N6-C7 173°; C4-N6-C7-C8 86° | 0.129
- 5: C1-C2-N3-C4 -177°; C2-N3-C4-S5 5°; N3-C4-N6-C7 -172°; C4-N6-C7-C8 -87° | 0.137

## O=C(/C=C(\O)[N+](=O)[O-])CF

- 1: O1-C2-C3-C4 0°; C3-C4-O5-H12 0°; C3-C4-N6-O7 0°; O1-C2-C9-F10 -180°; hydrogen bond O5-H···O1 1.65 Å | 0.000
- 2: O1-C2-C3-C4 0°; C3-C4-O5-H12 0°; C3-C4-N6-O7 1°; O1-C2-C9-F10 0°; hydrogen bond O5-H···O1 1.67 Å | 0.078
- 3: O1-C2-C3-C4 -1°; C3-C4-O5-H12 -180°; C3-C4-N6-O7 -180°; O1-C2-C9-F10 175°; hydrogen bond O5-H···O7 1.88 Å | 0.228
- 4: O1-C2-C3-C4 180°; C3-C4-O5-H12 -180°; C3-C4-N6-O7 180°; O1-C2-C9-F10 0°; hydrogen bond O5-H···O7 1.87 Å | 0.241
- 5: O1-C2-C3-C4 154°; C3-C4-O5-H12 179°; C3-C4-N6-O7 180°; O1-C2-C9-F10 136°; hydrogen bond O5-H···O7 1.88 Å | 0.268

## N#C[C@@H]1[C@@H](Br)c2cnncc2[C@@H]1C(F)(F)F

conformer: shape; energy above the lowest (eV)
- 1: C11-C12-C13-F14 175°; 0.000
- 2: C11-C12-C13-F14 71°; 0.015